## Computed tautomeric equilibria (isolated molecules, 298.15 K, ±0.5 kcal/mol)

tautomer A     tautomer B     ΔH (A to B) (kcal/mol)  ΔG (A to B) (kcal/mol)  B at equilibrium (%)
COCNC(=O)NCOC  COCN=C(O)NCOC  14.0                    14.4                    <1